## Conformers of NN[C@]1(/C=N/O)CN[C@H]2CNCC[C@H]21 (calculated, isolated molecules, atoms numbered as in the SMILES, hydrogens last, from a machine-learned potential, ±0.4 kJ/mol)

| conformer | shape | energy above the lowest (kJ/mol) |
| --- | --- | --- |
| 1 | H15-N1-N2-C3 34°; N1-N2-C3-C4 -59°; N2-C3-C4-N5 -109°; C4-N5-O6-H19 179°; N8 on C9 axial; C3 on C14 equatorial | 0.0 |
| 2 | H15-N1-N2-C3 -40°; N1-N2-C3-C4 58°; N2-C3-C4-N5 17°; C4-N5-O6-H19 179° | 7.0 |
| 3 | H15-N1-N2-C3 -85°; N1-N2-C3-C4 69°; N2-C3-C4-N5 2°; C4-N5-O6-H19 -179°; N8 on C9 axial; C3 on C14 equatorial; hydrogen bond N1-H···N5 2.29 Å | 11.8 |
| 4 | H15-N1-N2-C3 80°; N1-N2-C3-C4 59°; N2-C3-C4-N5 16°; C4-N5-O6-H19 180° | 13.4 |
| 5 | H15-N1-N2-C3 84°; N1-N2-C3-C4 -66°; N2-C3-C4-N5 -5°; C4-N5-O6-H19 -178° | 16.0 |